# Enthalpies of homolysis, calculated (isolated molecules, 298.15 K, ±0.5 kcal/mol)

## O=CCC=CC(F)(F)F

{"bond": "C-F", "radicals_formed": "O=CCC=C[C](F)F + [F]", "enthalpy_of_homolysis_kcal_per_mol": 116.2}
{"bond": "C-H", "radicals_formed": "O=CCC=[C]C(F)(F)F + [H]", "enthalpy_of_homolysis_kcal_per_mol": 113.6}
{"bond": "C-H", "radicals_formed": "O=CC[C]=CC(F)(F)F + [H]", "enthalpy_of_homolysis_kcal_per_mol": 109.6}
{"bond": "C-C", "radicals_formed": "[CH]=CCC=O + F[C](F)F", "enthalpy_of_homolysis_kcal_per_mol": 109.3}
{"bond": "C-C", "radicals_formed": "[CH2]C=O + [CH]=CC(F)(F)F", "enthalpy_of_homolysis_kcal_per_mol": 95.0}
{"bond": "C-H", "radicals_formed": "O=[C]CC=CC(F)(F)F + [H]", "enthalpy_of_homolysis_kcal_per_mol": 89.6}
{"bond": "C-H", "radicals_formed": "O=C[CH]C=CC(F)(F)F + [H]", "enthalpy_of_homolysis_kcal_per_mol": 81.0}
{"bond": "C-C", "radicals_formed": "[CH]=O + [CH2]C=CC(F)(F)F", "enthalpy_of_homolysis_kcal_per_mol": 68.3}

## NC(=O)c1cccc2ccc(Br)cc12

{"bond": "C-H", "radicals_formed": "NC(=O)c1cccc2c[c]c(Br)cc12 + [H]", "enthalpy_of_homolysis_kcal_per_mol": 114.2}
{"bond": "C-H", "radicals_formed": "NC(=O)c1cc[c]c2ccc(Br)cc12 + [H]", "enthalpy_of_homolysis_kcal_per_mol": 113.3}
{"bond": "C-H", "radicals_formed": "NC(=O)c1cccc2[c]cc(Br)cc12 + [H]", "enthalpy_of_homolysis_kcal_per_mol": 113.2}
{"bond": "C-H", "radicals_formed": "NC(=O)c1c[c]cc2ccc(Br)cc12 + [H]", "enthalpy_of_homolysis_kcal_per_mol": 113.2}
{"bond": "C-H", "radicals_formed": "NC(=O)c1cccc2ccc(Br)[c]c12 + [H]", "enthalpy_of_homolysis_kcal_per_mol": 112.5}
{"bond": "C-H", "radicals_formed": "NC(=O)c1[c]ccc2ccc(Br)cc12 + [H]", "enthalpy_of_homolysis_kcal_per_mol": 111.5}
{"bond": "N-H", "radicals_formed": "[NH]C(=O)c1cccc2ccc(Br)cc12 + [H]", "enthalpy_of_homolysis_kcal_per_mol": 110.8}
{"bond": "C-C", "radicals_formed": "N[C]=O + Brc1ccc2ccc[c]c2c1", "enthalpy_of_homolysis_kcal_per_mol": 99.3}
{"bond": "C-N", "radicals_formed": "[NH2] + O=[C]c1cccc2ccc(Br)cc12", "enthalpy_of_homolysis_kcal_per_mol": 96.9}
{"bond": "C-Br", "radicals_formed": "NC(=O)c1cccc2cc[c]cc12 + [Br]", "enthalpy_of_homolysis_kcal_per_mol": 82.1}

## CN(CCl)C(=O)C[N+](=O)[O-]

{"bond": "C-H", "radicals_formed": "CN(CCl)C(=O)[CH][N+](=O)[O-] + [H]", "enthalpy_of_homolysis_kcal_per_mol": 98.2}
{"bond": "C-H", "radicals_formed": "CN([CH]Cl)C(=O)C[N+](=O)[O-] + [H]", "enthalpy_of_homolysis_kcal_per_mol": 95.8}
{"bond": "C-H", "radicals_formed": "[CH2]N(CCl)C(=O)C[N+](=O)[O-] + [H]", "enthalpy_of_homolysis_kcal_per_mol": 95.3}
{"bond": "C-N", "radicals_formed": "C[N]CCl + O=[C]C[N+](=O)[O-]", "enthalpy_of_homolysis_kcal_per_mol": 92.6}
{"bond": "C-N", "radicals_formed": "[CH3] + O=C(C[N+](=O)[O-])[N]CCl", "enthalpy_of_homolysis_kcal_per_mol": 92.6}
{"bond": "C-N", "radicals_formed": "C[N]C(=O)C[N+](=O)[O-] + [CH2]Cl", "enthalpy_of_homolysis_kcal_per_mol": 89.6}
{"bond": "C-C", "radicals_formed": "CN([C]=O)CCl + [CH2][N+](=O)[O-]", "enthalpy_of_homolysis_kcal_per_mol": 81.7}
{"bond": "C-Cl", "radicals_formed": "[CH2]N(C)C(=O)C[N+](=O)[O-] + [Cl]", "enthalpy_of_homolysis_kcal_per_mol": 77.8}
{"bond": "C-N", "radicals_formed": "[CH2]C(=O)N(C)CCl + O=[N+][O-]", "enthalpy_of_homolysis_kcal_per_mol": 52.5}

## CSCNS(=O)(=O)c1cccc(C(C)=O)c1

{"bond": "C-H", "radicals_formed": "CSCNS(=O)(=O)c1[c]ccc(C(C)=O)c1 + [H]", "enthalpy_of_homolysis_kcal_per_mol": 114.3}
{"bond": "C-H", "radicals_formed": "CSCNS(=O)(=O)c1[c]c(C(C)=O)ccc1 + [H]", "enthalpy_of_homolysis_kcal_per_mol": 113.3}
{"bond": "C-H", "radicals_formed": "CSCNS(=O)(=O)c1c[c]cc(C(C)=O)c1 + [H]", "enthalpy_of_homolysis_kcal_per_mol": 113.2}
{"bond": "C-H", "radicals_formed": "CSCNS(=O)(=O)c1cc[c]c(C(C)=O)c1 + [H]", "enthalpy_of_homolysis_kcal_per_mol": 112.8}
{"bond": "N-H", "radicals_formed": "CSC[N]S(=O)(=O)c1cccc(C(C)=O)c1 + [H]", "enthalpy_of_homolysis_kcal_per_mol": 102.8}
{"bond": "C-C", "radicals_formed": "CSCNS(=O)(=O)c1c[c]ccc1 + C[C]=O", "enthalpy_of_homolysis_kcal_per_mol": 97.9}
{"bond": "C-H", "radicals_formed": "[CH2]C(=O)c1cccc(S(=O)(=O)NCSC)c1 + [H]", "enthalpy_of_homolysis_kcal_per_mol": 96.5}
{"bond": "C-H", "radicals_formed": "[CH2]SCNS(=O)(=O)c1cccc(C(C)=O)c1 + [H]", "enthalpy_of_homolysis_kcal_per_mol": 95.5}
{"bond": "C-H", "radicals_formed": "CS[CH]NS(=O)(=O)c1cccc(C(C)=O)c1 + [H]", "enthalpy_of_homolysis_kcal_per_mol": 91.5}
{"bond": "C-C", "radicals_formed": "CSCNS(=O)(=O)c1cccc([C]=O)c1 + [CH3]", "enthalpy_of_homolysis_kcal_per_mol": 86.2}
{"bond": "C-S", "radicals_formed": "CSCN[S](=O)=O + CC(=O)c1c[c]ccc1", "enthalpy_of_homolysis_kcal_per_mol": 85.0}
{"bond": "C-N", "radicals_formed": "[CH2]SC + CC(=O)c1cccc(S([NH])(=O)=O)c1", "enthalpy_of_homolysis_kcal_per_mol": 82.4}
{"bond": "C-S", "radicals_formed": "[CH3] + CC(=O)c1cccc(S(=O)(=O)NC[S])c1", "enthalpy_of_homolysis_kcal_per_mol": 75.8}
{"bond": "N-S", "radicals_formed": "CSC[NH] + CC(=O)c1cccc([S](=O)=O)c1", "enthalpy_of_homolysis_kcal_per_mol": 74.2}
{"bond": "C-S", "radicals_formed": "C[S] + [CH2]NS(=O)(=O)c1cccc(C(C)=O)c1", "enthalpy_of_homolysis_kcal_per_mol": 68.8}